**Calculated reaction thermochemistry (isolated molecules, 298.15 K, ±0.4 kcal/mol)**

reaction: type | ΔH (kcal/mol)
C#CC(F)(F)F + [H][H] → C=CC(F)(F)F: hydrogenation of the C#C bond to C=C | -49.1
C#CC(F)(F)F + C → C#CC + FC(F)F: exchange of groups with methane | -3.7
C#CC(F)F + ClCl → C#CC(F)(F)Cl + Cl: chlorination of a saturated carbon | -27.1
C#CC(F)F + C → C#C + CC(F)F: exchange of groups with methane | -3.5
C#CC(N)=O + [H][H] → C=CC(N)=O: hydrogenation of the C#C bond to C=C | -45.6
C#CC(N)=O + O → C#CC(=O)O + N: hydrolysis of the C(=O)-N bond | 3.3
C#CC1CO1 + O → C#CC(O)CO: opening of the epoxide with water | -23.1
C#CC1CO1 + [H][H] → C=CC1CO1: hydrogenation of the C#C bond to C=C | -43.9
C#CCC#C + [H][H] → C#CCC=C: hydrogenation of the C#C bond to C=C | -43.1
C#CCC#C + C → C#C + C#CCC: exchange of groups with methane | 3.4
C#CCC#N + C → C#CC + CC#N: exchange of groups with methane | -4.1
C#CCC#N + C → C#CCC + C#N: exchange of groups with methane | 4.6
C#CCC(C)=O + C → C#CCC=O + CC: exchange of groups with methane | 10.3
C#CCC(C)=O + NO → C#CCC(C)=NO + O: oxime formation | -11.1
C#CCCl + [H][H] → C=CCCl: hydrogenation of the C#C bond to C=C | -43.5
C#CCCl + C → C#C + CCCl: exchange of groups with methane | 2.2